## Conformers, calculated (gas phase, atoms numbered as in the SMILES, hydrogens last, machine-learned potential, ±0.4 kJ/mol)

### CN(C)/C=C/c1cccc(CC(=O)O)c1

conformer: shape | energy above the lowest (kJ/mol)
1: C1-N2-C4-C5 148°; C4-C5-C6-C7 161°; C9-C10-C11-C12 -106°; C10-C11-C12-O13 -91°; C11-C12-O14-H29 -176° | 0.00
2: C1-N2-C4-C5 146°; C4-C5-C6-C7 -20°; C9-C10-C11-C12 -101°; C10-C11-C12-O13 -97°; C11-C12-O14-H29 -177° | 1.11
3: C1-N2-C4-C5 -147°; C4-C5-C6-C7 21°; C9-C10-C11-C12 -95°; C10-C11-C12-O13 -98°; C11-C12-O14-H29 -177° | 1.27
4: C1-N2-C4-C5 -7°; C4-C5-C6-C7 20°; C9-C10-C11-C12 86°; C10-C11-C12-O13 -100°; C11-C12-O14-H29 -177° | 1.48
5: C1-N2-C4-C5 -147°; C4-C5-C6-C7 -157°; C9-C10-C11-C12 -91°; C10-C11-C12-O13 -97°; C11-C12-O14-H29 -177° | 1.51

### CN(C)/C=C\c1cccc(CC(=O)O)c1

1: C1-N2-C4-C5 -9°; C4-C5-C6-C7 138°; C9-C10-C11-C12 -105°; C10-C11-C12-O13 -87°; C11-C12-O14-H29 -177° | 0.00
2: C1-N2-C4-C5 -174°; C4-C5-C6-C7 25°; C9-C10-C11-C12 107°; C10-C11-C12-O13 93°; C11-C12-O14-H29 176° | 1.46
3: C1-N2-C4-C5 -53°; C4-C5-C6-C7 -28°; C9-C10-C11-C12 88°; C10-C11-C12-O13 0°; C11-C12-O14-H29 180° | 3.12
4: C1-N2-C4-C5 -53°; C4-C5-C6-C7 -29°; C9-C10-C11-C12 -97°; C10-C11-C12-O13 -6°; C11-C12-O14-H29 179° | 3.80
5: C1-N2-C4-C5 -151°; C4-C5-C6-C7 49°; C9-C10-C11-C12 -91°; C10-C11-C12-O13 -95°; C11-C12-O14-H29 -177° | 5.00

### CN(C)/C=C/c1cccc(CCl)c1

1: C1-N2-C4-C5 147°; C4-C5-C6-C7 158°; C9-C10-C11-Cl12 -95° | 0.00
2: C1-N2-C4-C5 6°; C4-C5-C6-C7 -22°; C9-C10-C11-Cl12 88° | 0.59
3: C1-N2-C4-C5 -148°; C4-C5-C6-C7 18°; C9-C10-C11-Cl12 -98° | 0.62
4: C1-N2-C4-C5 -7°; C4-C5-C6-C7 -158°; C9-C10-C11-Cl12 -87° | 0.75
5: C1-N2-C4-C5 151°; C4-C5-C6-C7 -164°; C9-C10-C11-Cl12 103° | 1.93

### CN(C)/C=C/c1cccc(CO)c1

1: C1-N2-C4-C5 148°; C4-C5-C6-C7 -15°; C9-C10-C11-O12 -128°; C10-C11-O12-H27 52° | 0.00
2: C1-N2-C4-C5 -7°; C4-C5-C6-C7 18°; C9-C10-C11-O12 -51°; C10-C11-O12-H27 -51° | 0.19
3: C1-N2-C4-C5 147°; C4-C5-C6-C7 -19°; C9-C10-C11-O12 -42°; C10-C11-O12-H27 -54° | 0.23
4: C1-N2-C4-C5 148°; C4-C5-C6-C7 162°; C9-C10-C11-O12 -54°; C10-C11-O12-H27 -50° | 0.27
5: C1-N2-C4-C5 -7°; C4-C5-C6-C7 18°; C9-C10-C11-O12 -26°; C10-C11-O12-H27 172° | 5.35